## Isomers of C11H16N4 (computed, isolated molecules, 298.15 K, ±3 kJ/mol)

isomer	enthalpy above the lowest of these (kJ/mol)
Cc1n[nH]c2cc(N)nc(C(C)(C)C)c12	0.0
CN(C)c1ccc2nc(N(C)C)[nH]c2c1	54.2
CN(C)C[C@@](N)(C#N)c1ccc(N)cc1	78.6
C(=N\[C@@]12CCCC[C@@H]1CN2)/c1cc[nH]n1	168.1
Nc1nc(C#CC2CCCCCC2)n[nH]1	182.7